# Conformers of CSc1cnc(NC[C@@H]2CCC[C@H]3CCO[C@@H]32)cn1, calculated (isolated molecules, atoms numbered as in the SMILES, hydrogens last, from a machine-learned potential, ±0.1 kcal/mol)

| conformer | shape | energy above the lowest (kcal/mol) |
| --- | --- | --- |
| 1 | C1-S2-C3-C4 -180°; N5-C6-N7-C8 163°; C6-N7-C8-C9 -175°; N7-C8-C9-C10 -175°; C8 on C9 axial; C14 on C13 equatorial; O16 on C17 equatorial; hydrogen bond N7-H···O16 2.03 Å | 0.00 |
| 2 | C1-S2-C3-C4 177°; N5-C6-N7-C8 -13°; C6-N7-C8-C9 108°; N7-C8-C9-C10 -68°; C8 on C9 axial; C14 on C13 equatorial; O16 on C17 equatorial | 1.15 |
| 3 | C1-S2-C3-C4 175°; N5-C6-N7-C8 10°; C6-N7-C8-C9 -84°; N7-C8-C9-C10 -60°; C8 on C9 axial; C14 on C13 equatorial; O16 on C17 equatorial | 2.62 |
| 4 | C1-S2-C3-C4 -180°; N5-C6-N7-C8 19°; C6-N7-C8-C9 74°; N7-C8-C9-C10 -166°; hydrogen bond N7-H···O16 2.15 Å | 3.01 |